Computed acidities of O=[N+]([O-])c1nc(O)c[nH]1 (isolated molecules, 298.15 K, ±0.5 kcal/mol)

| ion formed | atom | deprotonation enthalpy (kcal/mol) |
| --- | --- | --- |
| O=[N+]([O-])c1nc(O)c[n-]1 | N | 326.9 |
| O=[N+]([O-])c1nc([O-])c[nH]1 | O | 337.1 |